A distorted molecule: computed forces (kJ/mol/Å, ±0.9) and positions (Å); atoms in the order of the SMILES, hydrogens last

CC(=O)/N=C\C=C\C(F)F:

Energy above the relaxed shape: 67.5 kJ/mol

atom Fx Fy Fz x y z
C1 -2.1 1.0 1.8 -1.083 -1.383 2.623
C2 5.6 0.9 0.9 -1.249 -0.137 1.801
O3 -4.3 0.7 -0.8 -2.269 0.169 1.229
N4 -3.7 -1.1 6.0 -0.120 0.707 1.834
C5 3.9 -2.7 -2.8 0.525 0.973 0.768
C6 4.9 2.6 5.1 0.262 0.443 -0.569
C7 -47.2 41.2 42.8 1.052 0.757 -1.598
C8 -618.4 382.8 258.5 0.810 0.239 -2.971
F9 765.0 -542.5 -292.1 1.743 -0.420 -3.326
F10 -45.5 88.7 -35.1 0.712 1.277 -3.842
H11 0.6 -0.9 -0.4 -0.211 -1.940 2.283
H12 1.1 0.1 0.0 -1.977 -1.993 2.544
H13 -0.3 -0.8 -1.6 -0.906 -1.106 3.661
H14 -1.2 -0.5 0.1 1.365 1.659 0.855
H15 -0.4 3.3 -0.9 -0.599 -0.200 -0.707
H16 1.7 -0.7 0.3 1.909 1.410 -1.482
H17 -60.0 27.7 18.1 -0.090 -0.366 -3.055